Bonds broken and formed, calculated (isolated molecules, 298.15 K, bond dissociation enthalpies in kcal/mol, from a machine-learned potential, ±0.5 kcal/mol):

CC(=O)CNC(C)=O + hydrogen sulfide (S) → CC(=O)NS + acetone (CC(C)=O)
Broken: N-C in CC(=O)CNC(C)=O 91.5, S-H in hydrogen sulfide (S) 90.9
Formed: N-S in CC(=O)NS 72.6, C-H in acetone (CC(C)=O) 96.4
ΔH = 182.4 - 169.0 = 13.4 kcal/mol

OCCCC=NO + chlorine (ClCl) → OCCCC(Cl)=NO + hydrogen chloride (Cl)
Broken: C-H in OCCCC=NO 105.4, Cl-Cl in chlorine (ClCl) 57.8
Formed: C-Cl in OCCCC(Cl)=NO 90.9, H-Cl in hydrogen chloride (Cl) 103.0
ΔH = 163.2 - 193.9 = -30.7 kcal/mol

COC(=O)CC(OC(C)=O)C(=O)O + hydrogen bromide (Br) → COC(=O)CC(Br)C(=O)O + acetic acid (CC(=O)O)
Broken: C-O in COC(=O)CC(OC(C)=O)C(=O)O 80.7, Br-H in hydrogen bromide (Br) 87.2
Formed: C-Br in COC(=O)CC(Br)C(=O)O 62.1, O-H in acetic acid (CC(=O)O) 109.3
ΔH = 167.9 - 171.4 = -3.5 kcal/mol

CC(=O)NC1CCC(C)CC1 + chlorine (ClCl) → hydrogen chloride (Cl) + CC(=O)NC1CCC(CCl)CC1
Broken: H-C in CC(=O)NC1CCC(C)CC1 102.1, Cl-Cl in chlorine (ClCl) 57.8
Formed: H-Cl in hydrogen chloride (Cl) 103.0, C-Cl in CC(=O)NC1CCC(CCl)CC1 85.7
ΔH = 159.9 - 188.7 = -28.8 kcal/mol